**Interaction energies of [C-]#N and S=C=S, N···S (computed, isolated molecules, molecules kept rigid in the shapes that they have in contact, zero with the same shapes far apart, ±0.1 kcal/mol)**

| distance (Å) | interaction energy (kcal/mol) |
| --- | --- |
| 2.44 | -5.7 |
| 2.64 | -8.6 |
| 2.84 | -9.3 |
| 3.04 | -8.9 |
| 3.24 | -8.1 |
| 3.54 | -6.6 |
| 3.84 | -5.2 |
| 4.34 | -3.5 |
| 4.84 | -2.4 |
| 5.84 | -1.2 |
| 6.84 | -0.6 |
| 8.84 | -0.2 |